Isomers (computed, gas phase, 298.15 K):

**C11H14N7O2P (±1.3 kJ/mol)**

| isomer | ΔH relative to the lowest isomer listed (kJ/mol) |
| --- | --- |
| CC(C)[C@@H](C#Cc1nnn[nH]1)[P@@](C)O/N=C/c1cnon1 | 0 |
| CC(C)[C@@H](C#Cc1nnn[nH]1)[P@](C)O/N=C\c1cnon1 | 0 |
| CC(C)[C@@H](C#Cc1nnn[nH]1)[P@](C)O/N=C/c1cnon1 | 2 |
| CC(C)[C@@H](C#Cc1nnn[nH]1)[P@@](C)O/N=C\c1cnon1 | 3 |

**C11H20ClNO3 (±3 kJ/mol)**

| isomer | ΔH relative to the lowest isomer listed (kJ/mol) |
| --- | --- |
| CC(C)(C)ON[C@@H]1[C@@H](Cl)CCC[C@H]1C(=O)O | 79 |
| CC(=O)N[C@@H](C)OC[C@H](CCl)[C@@H]1CCOC1 | 51 |
| CC(=O)N[C@@]1(Cl)CC[C@H](OCCO)[C@@H](C)C1 | 0 |

**C3H5BrO3 (±1.4 kJ/mol)**

| isomer | ΔH relative to the lowest isomer listed (kJ/mol) |
| --- | --- |
| COC(=O)OCBr | 32 |
| O=C(CO)[C@@H](O)Br | 68 |
| O=C(O)[C@@H](Br)CO | 0 |
| O=C(O)COCBr | 36 |
| COOC(=O)CBr | 298 |

**C8H8F3N3O (±3 kJ/mol)**

| isomer | ΔH relative to the lowest isomer listed (kJ/mol) |
| --- | --- |
| CN(C)c1cc(C=O)nc(C(F)(F)F)n1 | 130 |
| Nc1ccc(NC(=O)NC(F)(F)F)cc1 | 0 |

**C6H7Br (±0.7 kJ/mol)**

| isomer | ΔH relative to the lowest isomer listed (kJ/mol) |
| --- | --- |
| CC#C/C=C/CBr | 2 |
| CC#C/C=C\CBr | 0 |

**C9H12O2 (±0.9 kJ/mol)**

| isomer | ΔH relative to the lowest isomer listed (kJ/mol) |
| --- | --- |
| CC#C[C@@H](O)/C=C/C(=O)CC | 0 |
| CC#C[C@@H](O)/C=C\C(=O)CC | 2 |

**C6H10F2N2 (±0.8 kJ/mol)**

| isomer | ΔH relative to the lowest isomer listed (kJ/mol) |
| --- | --- |
| CN(C)/N=C/C=C/C(F)F | 0 |
| CN(C)/N=C\C=C\C(F)F | 24 |
| CN(C)/N=C\C=C/C(F)F | 32 |
| CN(C)/N=C/C=C\C(F)F | 9 |

**C12H14OS (±1 kJ/mol)**

| isomer | ΔH relative to the lowest isomer listed (kJ/mol) |
| --- | --- |
| CS/C=C(/Oc1ccccc1)C1CC1 | 2 |
| CS/C=C(\Oc1ccccc1)C1CC1 | 0 |